Heats of reaction, computed (isolated molecules, 298.15 K, machine-learned potential, ±0.6 kcal/mol):

reaction,type,reaction enthalpy (kcal/mol)
CCCNC(=O)NCSC + C ⇌ CC + CCNC(=O)NCSC,exchange of groups with methane,2.4
CCCNC(=O)NCSC + ClCl ⇌ CCCNC(=O)NC(Cl)SC + Cl,chlorination of a saturated carbon,-28.7
CCCNC(=O)NCSC + O ⇌ CCCN + CSCNC(=O)O,hydrolysis of the C(=O)-N bond,4.2
CCCNC(=O)NCSC + C ⇌ CCC + CNC(=O)NCSC,exchange of groups with methane,4.6